Acidities (calculated, gas phase, 298.15 K, from a machine-learned potential, ±0.4 kcal/mol)

**NCC1CCCS1**

ion formed: atom | deprotonation enthalpy (kcal/mol)
[NH-]CC1CCCS1: N | 390.8

**CN1CCN(CN)CC1**

CN1CCN(C[NH-])CC1: N | 389.3

**CC(=O)CC=CC#N**

CC(=O)[CH-]C=CC#N: C | 334.0
[CH2-]C(=O)CC=CC#N: C | 356.1

**c1nc2c(o1)NC2**

c1nc2c(o1)[N-]C2: N | 360.2

**CC(CN)CCO**

CC(CN)CC[O-]: O | 370.1

**CS(=O)CCC#N**

CS(=O)C[CH-]C#N: C | 353.7
[CH2-]S(=O)CCC#N: C | 363.2
CS(=O)[CH-]CC#N: C | 363.9

**FC(F)c1nnc[nH]1**

FC(F)c1nnc[n-]1: N | 328.2

**N#CC1C=CC=C1**

N#C[c-]1cccc1: C | 326.3

**CSCSCC=O**

CSCS[CH-]C=O: C | 348.8

**C#CCCN**

[C-]#CCCN: C | 377.0
C#CCC[NH-]: N | 391.7